Heats of reaction (calculated, isolated molecules, 298.15 K, from a machine-learned potential, ±0.03 eV)

| reaction | type | heat of reaction (eV) | ΔG (eV) | log10 K |
| --- | --- | --- | --- | --- |
| C=Cc1cc(S(C)(=O)=O)no1 + Br = CC(Br)c1cc(S(C)(=O)=O)no1 | addition of hydrogen bromide to the C=C bond | -0.616 | -0.144 | 2.4 |
| C=Cc1cc(S(C)(=O)=O)no1 + C=CC=C = CS(=O)(=O)c1cc(C2CC=CCC2)on1 | Diels-Alder reaction with 1,3-butadiene | -1.677 | -1.033 | 17.5 |